## Molecules in contact (computed, isolated molecules, best geometry found, against the relaxed molecules far apart, ±0.1 kcal/mol)

pair,interaction energy (kcal/mol)
C=C with C=C,-1.4
C1C[C@@H]2C[C@@H]2C1 with C=O,-2.7
C1CCOC1 with C1CCCC1,-3.5
C#C[C@@H]1CCN1 with CN(C)C,-5.5
CC(=O)SCBr with CC(=O)O,-6.4
OC/C=N/O with Nc1ccccc1,-7.5
NC(=O)CO[SiH3] with CC=O,-7.9
[C-]#N with Oc1ccccc1,-25.8